Relaxed molecules: computed positions (Å); atoms in the order of the SMILES, hydrogens last

O=[N+]([O-])CC(=S)OC(F)(F)F

Angles: O1–N2–O3 126°, O1–N2–C4 118°, O3–N2–C4 116°, N2–C4–C5 111°, C4–C5–S6 125°, C4–C5–O7 107°, S6–C5–O7 128°, C5–O7–C8 121°, O7–C8–F9 106°, O7–C8–F10 112°, O7–C8–F11 112°, F9–C8–F10 109°, F9–C8–F11 109°, F10–C8–F11 109°

atom x y z
O1 -2.212 -0.213 0.298
N2 -1.777 -0.954 -0.565
O3 -2.259 -2.016 -0.912
C4 -0.556 -0.507 -1.318
C5 0.226 0.504 -0.532
S6 0.469 2.025 -0.987
O7 0.701 -0.133 0.578
C8 1.400 0.549 1.550
F9 1.659 -0.334 2.492
F10 2.542 1.025 1.088
F11 0.694 1.535 2.065
H12 -0.913 -0.076 -2.247
H13 0.028 -1.403 -1.511

O=C1C[C@H]([C@H]2CO2)C(=O)O1

Angles: O1–C2–C3 129°, O1–C2–O10 121°, C3–C2–O10 109°, C2–C3–C4 104°, C3–C4–C5 114°, C3–C4–C8 104°, C5–C4–C8 107°, C4–C5–C6 122°, C4–C5–O7 116°, C6–C5–O7 60°, C5–C6–O7 59°, C5–O7–C6 62°, C4–C8–O9 128°, C4–C8–O10 110°, O9–C8–O10 122°, C2–O10–C8 111°

atom x y z
O1 0.313 1.080 2.796
C2 0.493 0.401 1.840
C3 1.008 0.784 0.474
C4 0.728 -0.434 -0.388
C5 -0.490 -0.300 -1.282
C6 -1.636 0.529 -0.922
O7 -0.683 0.963 -1.901
C8 0.430 -1.525 0.623
O9 0.313 -2.693 0.434
O10 0.244 -0.964 1.868
H11 2.076 0.979 0.569
H12 0.535 1.696 0.123
H13 1.577 -0.738 -0.996
H14 -0.660 -1.153 -1.928
H15 -1.632 1.096 0.001
H16 -2.612 0.278 -1.315